Acidities, computed (gas phase, 298.15 K, from a machine-learned potential, ±2 kJ/mol):

COCNS(=O)(=O)CCl

ion formed            atom  deprotonation enthalpy (kJ/mol)
COC[N-]S(=O)(=O)CCl   N     1407
COCNS(=O)(=O)[CH-]Cl  C     1493

COCNS(=O)(=O)CN

ion formed           atom  deprotonation enthalpy (kJ/mol)
COC[N-]S(=O)(=O)CN   N     1419
COCNS(=O)(=O)[CH-]N  C     1546

COCNS(=O)(=O)CN(C)C

ion formed               atom  deprotonation enthalpy (kJ/mol)
COC[N-]S(=O)(=O)CN(C)C   N     1441
COCNS(=O)(=O)[CH-]N(C)C  C     1540

COCNS(=O)(=O)COC

ion formed            atom  deprotonation enthalpy (kJ/mol)
COC[N-]S(=O)(=O)COC   N     1428
CO[CH-]S(=O)(=O)NCOC  C     1544

COCNS(=O)(=O)COC(C)=O

ion formed                  atom  deprotonation enthalpy (kJ/mol)
COC[N-]S(=O)(=O)COC(C)=O    N     1417
[CH2-]C(=O)OCS(=O)(=O)NCOC  C     1487
COCNS(=O)(=O)[CH-]OC(C)=O   C     1515

COCNS(=O)(=O)C[N+](=O)[O-]

ion formed                      atom  deprotonation enthalpy (kJ/mol)
COCNS(=O)(=O)[CH-][N+](=O)[O-]  C     1375
COC[N-]S(=O)(=O)C[N+](=O)[O-]   N     1382

COCS(=O)(=O)NCC(F)(F)F

ion formed                  atom  deprotonation enthalpy (kJ/mol)
COCS(=O)(=O)[N-]CC(F)(F)F   N     1398
CO[CH-]S(=O)(=O)NCC(F)(F)F  C     1512

COCS(=O)(=O)NCC(N)=O

ion formed                atom  deprotonation enthalpy (kJ/mol)
COCS(=O)(=O)[N-]CC(N)=O   N     1397
COCS(=O)(=O)NCC([NH-])=O  N     1434
COCS(=O)(=O)N[CH-]C(N)=O  C     1483
CO[CH-]S(=O)(=O)NCC(N)=O  C     1504

COCS(=O)(=O)NCC=O

ion formed             atom  deprotonation enthalpy (kJ/mol)
COCS(=O)(=O)[N-]CC=O   N     1408
COCS(=O)(=O)N[CH-]C=O  C     1426
CO[CH-]S(=O)(=O)NCC=O  C     1518

COCS(=O)(=O)NCCN

ion formed            atom  deprotonation enthalpy (kJ/mol)
COCS(=O)(=O)[N-]CCN   N     1432
CO[CH-]S(=O)(=O)NCCN  C     1536

COCS(=O)(=O)NCCO

ion formed            atom  deprotonation enthalpy (kJ/mol)
COCS(=O)(=O)[N-]CCO   N     1422
CO[CH-]S(=O)(=O)NCCO  C     1525